Conformers of COCCO[C@]1(O)C[C@H]1C#C[C@]1(OC(C)(C)C)CCC[C@H]1C(C)=O, computed (gas phase, atoms numbered as in the SMILES, hydrogens last, ±0.1 kcal/mol)

conformer	shape	energy above the lowest (kcal/mol)
1	C1-O2-C3-C4 -74°; O2-C3-C4-O5 -73°; C3-C4-O5-C6 68°; C4-O5-C6-O7 -84°; O5-C6-O7-H32 74°; hydrogen bond O7-H···O2 1.85 Å	0.00
2	C1-O2-C3-C4 -91°; O2-C3-C4-O5 70°; C3-C4-O5-C6 -174°; C4-O5-C6-O7 -65°; O5-C6-O7-H32 97°; hydrogen bond O7-H···O24 1.95 Å	0.10
3	C1-O2-C3-C4 -176°; O2-C3-C4-O5 72°; C3-C4-O5-C6 -172°; C4-O5-C6-O7 67°; O5-C6-O7-H32 64°	2.25
4	C1-O2-C3-C4 -176°; O2-C3-C4-O5 72°; C3-C4-O5-C6 -160°; C4-O5-C6-O7 -64°; O5-C6-O7-H32 131°	2.99
5	C1-O2-C3-C4 176°; O2-C3-C4-O5 -72°; C3-C4-O5-C6 166°; C4-O5-C6-O7 68°; O5-C6-O7-H32 73°	3.68